Fish of single atoms of C and O, C7O8, calculated:

Start (Å):
O 4.16 0.03 0.04
C 2.63 0.62 -0.03
O 1.58 1.26 0.00
C 0.22 1.87 -0.05
O -0.86 1.31 0.00
C -1.98 0.25 0.06
O -3.17 -0.61 -0.02
C -4.17 -1.43 -0.04
O -4.02 0.02 -0.01
C -4.06 1.51 0.10
O -3.14 0.66 -0.01
C -0.92 -1.32 0.03
O 0.23 -1.88 0.09
C 1.52 -1.22 0.00
O 2.86 -0.68 -0.04

Relaxed: C4O3, 2 CO2 and CO
Energy released: 60.4 eV, ±2%

Relaxed positions (Å):
O (3.84, 0.95, 1.02); C (3.17, 1.88, 1.25); O (2.52, 2.80, 1.47); C (-0.78, 2.94, 1.18); O (-0.62, 2.72, 0.09); C (-1.35, -0.32, -1.00); O (-3.27, -3.08, -1.73); C (-4.27, -3.16, -0.87); O (-4.15, -1.89, -1.22); C (-3.04, 1.13, -1.50); O (-2.01, 0.45, -1.90); C (-0.73, -1.01, -0.27); O (-0.07, -1.81, 0.56); C (0.73, -1.17, 1.47); O (0.92, -0.02, 1.61)

Heated to 2200 K, 1.5 ps at each temperature: C3O2, 2 CO2 and 2 CO (carbon monoxide)